## Calculated reaction thermochemistry (gas phase, 298.15 K, ±0.7 kcal/mol)

reaction	type	heat of reaction (kcal/mol)	ΔG (kcal/mol)
O=C(O)CC(=O)CCl + methane, C → CCC(=O)CCl + formic acid, O=CO	exchange of groups with methane	7.4	5.1
O=C(O)CC(=O)CCl → CC(=O)CCl + carbon dioxide, O=C=O	loss of carbon dioxide	-8.9	-19.9
O=C(O)CC(=O)CCl + hydroxylamine, NO → O=C(O)CC(CCl)=NO + water, O	oxime formation	-12.7	-11.1
O=C(O)CC(=O)CCl + chlorine, ClCl → O=C(O)CC(=O)C(Cl)Cl + hydrogen chloride, Cl	chlorination of a saturated carbon	-23.2	-22.6
ClCc1cccc(CC2CO2)c1 + methane, C → methyloxirane, CC1CO1 + Cc1cccc(CCl)c1	exchange of groups with methane	2.7	-0.2
ClCc1cccc(CC2CO2)c1 + water, O → OCc1cccc(CC2CO2)c1 + hydrogen chloride, Cl	exchange of chlorine for hydroxyl	6.2	6.4
ClCc1cccc(CC2CO2)c1 + chlorine, ClCl → ClCc1cccc(CC2(Cl)CO2)c1 + hydrogen chloride, Cl	chlorination of a saturated carbon	-31.5	-30.5
ClCc1cccc(CC2CO2)c1 + chlorine, ClCl → ClCc1cc(Cl)cc(CC2CO2)c1 + hydrogen chloride, Cl	chlorination of the aromatic ring	-29.3	-28.7
CC(=O)OCN=CCN(C)C + hydrogen, [H][H] → CC(=O)OCNCCN(C)C	hydrogenation of the C=N bond	-22.8	-14.2
CC(=O)OCN=CCN(C)C + chlorine, ClCl → CC(=O)OC(Cl)N=CCN(C)C + hydrogen chloride, Cl	chlorination of a saturated carbon	-29.1	-28.6
CC(=O)OCN=CCN(C)C + chlorine, ClCl → CC(=O)OCN=CCN(C)CCl + hydrogen chloride, Cl	chlorination of a saturated carbon	-30.1	-29.4
CC(=O)OCN=CCN(C)C + methane, C → C=NCOC(C)=O + CCN(C)C	exchange of groups with methane	8.6	6.0
FC1C=CC2=CC=CC21 + chlorine, ClCl → FC1(Cl)C=CC2=CC=CC21 + hydrogen chloride, Cl	chlorination of a saturated carbon	-31.0	-30.3
FC1C=CC2=CC=CC21 + chlorine, ClCl → FC1C=CC2=CC=CC21Cl + hydrogen chloride, Cl	chlorination of a saturated carbon	-25.8	-25.2
FC1C=CC2=CC=CC21 + hydrogen, [H][H] → FC1C=CC2=CCCC21	hydrogenation of the C=C bond	-27.6	-18.8
FC1C=CC2=CC=CC21 + hydrogen chloride, Cl → FC1C(Cl)CC2=CC=CC21	addition of hydrogen chloride to the C=C bond	-12.3	-1.8
CC(=O)Oc1ccc(C(F)(F)F)nn1 + water, O → acetic acid, CC(=O)O + Oc1ccc(C(F)(F)F)nn1	hydrolysis of the C(=O)-O bond	-8.3	-9.5
CC(=O)Oc1ccc(C(F)(F)F)nn1 + nitric acid, O[N+](=O)[O-] → CC(=O)Oc1nnc(C(F)(F)F)cc1[N+](=O)[O-] + water, O	nitration of the aromatic ring with nitric acid	-21.1	-19.1
CC(=O)Oc1ccc(C(F)(F)F)nn1 + chlorine, ClCl → CC(=O)Oc1cc(Cl)c(C(F)(F)F)nn1 + hydrogen chloride, Cl	chlorination of the aromatic ring	-24.7	-24.0
CC(=O)Oc1ccc(C(F)(F)F)nn1 + chlorine, ClCl → O=C(CCl)Oc1ccc(C(F)(F)F)nn1 + hydrogen chloride, Cl	chlorination of a saturated carbon	-21.9	-20.9
CC(=O)Cc1ccc(C)cc1 + nitric acid, O[N+](=O)[O-] → CC(=O)Cc1ccc(C)cc1[N+](=O)[O-] + water, O	nitration of the aromatic ring with nitric acid	-29.8	-27.6
CC(=O)Cc1ccc(C)cc1 + hydrogen cyanide, C#N → Cc1ccc(CC(C)(O)C#N)cc1	addition of hydrogen cyanide to the carbonyl group	-12.8	-0.6
CC(=O)Cc1ccc(C)cc1 + water, O → Cc1ccc(CC(C)(O)O)cc1	hydration of the carbonyl group	-6.9	5.5
CC(=O)Cc1ccc(C)cc1 + chlorine, ClCl → CC(=O)Cc1ccc(C)c(Cl)c1 + hydrogen chloride, Cl	chlorination of the aromatic ring	-30.2	-29.0